Heats of reaction, calculated (isolated molecules, 298.15 K, machine-learned potential, ±5 kJ/mol)

| reaction | type | heat of reaction (kJ/mol) | ΔG (kJ/mol) | log10 K |
| --- | --- | --- | --- | --- |
| CC(C)N1CCOC1Nc1nc2csnc2nc1C=NO + ClCl -> CC(CCl)N1CCOC1Nc1nc2csnc2nc1C=NO + Cl | chlorination of a saturated carbon | -121 | -115 | 20.2 |
| CC(C)N1CCOC1Nc1nc2csnc2nc1C=NO + C -> CC + CCN1CCOC1Nc1nc2csnc2nc1C=NO | exchange of groups with methane | 19 | 14 | -2.4 |
| CC(C)N1CSCC1(C=CC(C)(C)CCO)Oc1nncc(Cl)n1 + C -> CC(C)C=CC1(Oc2nncc(Cl)n2)CSCN1C(C)C + CCCO | exchange of groups with methane | 24 | 7 | -1.3 |
| CC(C)N1CSCC1(C=CC(C)(C)CCO)Oc1nncc(Cl)n1 + ClCl -> CC(C)N1C(Cl)SCC1(C=CC(C)(C)CCO)Oc1nncc(Cl)n1 + Cl | chlorination of a saturated carbon | -121 | -117 | 20.5 |